# Calculated enthalpies of homolysis (isolated molecules, 298.15 K, machine-learned potential, ±0.5 kcal/mol)

## Cc1ccc(P(C)C)o1

| bond | radicals formed | enthalpy of homolysis (kcal/mol) |
| --- | --- | --- |
| C-C | [CH3] (methyl radical) + CP(C)c1cc[c]o1 | 112.1 |
| C-P | Cc1cc[c]o1 + C[P]C | 95.1 |
| C-P | C[P]c1ccc(C)o1 + [CH3] (methyl radical) | 69.4 |
| C-H | [CH2]c1ccc(P(C)C)o1 + [H] (hydrogen atom) | 86.5 |
| C-H | Cc1[c]cc(P(C)C)o1 + [H] (hydrogen atom) | 119.7 |
| C-H | Cc1c[c]c(P(C)C)o1 + [H] (hydrogen atom) | 119.6 |
| C-H | [CH2]P(C)c1ccc(C)o1 + [H] (hydrogen atom) | 98.5 |

## Cc1ccc(S(C)(=O)=O)o1

| bond | radicals formed | enthalpy of homolysis (kcal/mol) |
| --- | --- | --- |
| C-C | [CH3] (methyl radical) + CS(=O)(=O)c1cc[c]o1 | 114.1 |
| C-S | Cc1cc[c]o1 + C[S](=O)=O | 87.1 |
| C-S | Cc1ccc([S](=O)=O)o1 + [CH3] (methyl radical) | 73.0 |
| C-H | [CH2]c1ccc(S(C)(=O)=O)o1 + [H] (hydrogen atom) | 87.5 |
| C-H | Cc1[c]cc(S(C)(=O)=O)o1 + [H] (hydrogen atom) | 120.2 |
| C-H | Cc1c[c]c(S(C)(=O)=O)o1 + [H] (hydrogen atom) | 121.5 |
| C-H | [CH2]S(=O)(=O)c1ccc(C)o1 + [H] (hydrogen atom) | 104.0 |